# Calculated acidities (gas phase, 298.15 K, ±0.5 kcal/mol)

## COC(=O)C(N)C(=O)O

ion formed: atom; deprotonation enthalpy (kcal/mol)
COC(=O)C(N)C(=O)[O-]: O; 333.8
COC(=O)[C-](N)C(=O)O: C; 337.6

## O=C(O)CC1C=CCOO1

O=C([O-])CC1C=CCOO1: O; 338.3
O=C(O)[CH-]C1C=CCOO1: C; 357.4

## CSc1cc(C2CC2)nc(OC(C)=O)n1

[CH2-]C(=O)Oc1nc(SC)cc(C2CC2)n1: C; 358.5